Conformers (calculated, isolated molecules, atoms numbered as in the SMILES, hydrogens last, from a machine-learned potential, ±0.4 kJ/mol):

**CC(=O)N[C@@H]1C=C[C@H](C(F)(F)F)C=C1**

conformer: shape | energy above the lowest (kJ/mol)
1: C1-C2-N4-C5 -173°; C2-N4-C5-C6 -148°; C7-C8-C9-F10 177° | 0.0
2: C1-C2-N4-C5 10°; C2-N4-C5-C6 -139°; C7-C8-C9-F10 58° | 15.1
3: C1-C2-N4-C5 0°; C2-N4-C5-C6 64°; C7-C8-C9-F10 -63° | 19.7
4: C1-C2-N4-C5 -177°; C2-N4-C5-C6 62°; C7-C8-C9-F10 -64° | 20.0

**CC(=O)N[C@@H]1C=C[C@@H](C(F)(F)F)C=C1**

1: C1-C2-N4-C5 -173°; C2-N4-C5-C6 -148°; C7-C8-C9-F10 -177° | 0.0
2: C1-C2-N4-C5 -180°; C2-N4-C5-C6 63°; C7-C8-C9-F10 -58° | 9.9
3: C1-C2-N4-C5 -12°; C2-N4-C5-C6 -91°; C7-C8-C9-F10 63° | 12.6
4: C1-C2-N4-C5 0°; C2-N4-C5-C6 64°; C7-C8-C9-F10 -177° | 18.0

**CC(=O)N[C@@H]1C=C[C@@H](C2CC2)C=C1**

1: C1-C2-N4-C5 174°; C2-N4-C5-C6 -89°; C7-C8-C9-C10 -152° | 0.0
2: C1-C2-N4-C5 173°; C2-N4-C5-C6 -86°; C7-C8-C9-C10 42° | 4.9
3: C1-C2-N4-C5 13°; C2-N4-C5-C6 -146°; C7-C8-C9-C10 -83° | 11.8
4: C1-C2-N4-C5 180°; C2-N4-C5-C6 63°; C7-C8-C9-C10 -81° | 14.1
5: C1-C2-N4-C5 0°; C2-N4-C5-C6 64°; C7-C8-C9-C10 -153° | 17.1

**CC(=O)N[C@@H]1C=C[C@H]([C@H]2CO2)C=C1**

1: C1-C2-N4-C5 173°; C2-N4-C5-C6 -96°; C7-C8-C9-C10 -139°; hydrogen bond N4-H···O11 2.20 Å | 0.0
2: C1-C2-N4-C5 -171°; C2-N4-C5-C6 -143°; C7-C8-C9-C10 -136°; hydrogen bond N4-H···O11 2.23 Å | 0.3
3: C1-C2-N4-C5 174°; C2-N4-C5-C6 -84°; C7-C8-C9-C10 94° | 3.1
4: C1-C2-N4-C5 -173°; C2-N4-C5-C6 -145°; C7-C8-C9-C10 94° | 3.7
5: C1-C2-N4-C5 174°; C2-N4-C5-C6 -88°; C7-C8-C9-C10 -27° | 5.4

**CC(=O)N[C@@H]1C=C[C@@H]([C@H]2CO2)C=C1**

1: C1-C2-N4-C5 -174°; C2-N4-C5-C6 -149°; C7-C8-C9-C10 -143° | 0.0
2: C1-C2-N4-C5 -177°; C2-N4-C5-C6 -145°; C7-C8-C9-C10 -142° | 0.0
3: C1-C2-N4-C5 174°; C2-N4-C5-C6 -89°; C7-C8-C9-C10 98° | 1.7
4: C1-C2-N4-C5 173°; C2-N4-C5-C6 -86°; C7-C8-C9-C10 -14° | 8.3
5: C1-C2-N4-C5 -13°; C2-N4-C5-C6 -91°; C7-C8-C9-C10 -142° | 12.9

**CC(=O)N[C@@H]1C=C[C@@H](CCO)C=C1**

1: C1-C2-N4-C5 173°; C2-N4-C5-C6 -89°; C7-C8-C9-C10 -59°; C8-C9-C10-O11 -57°; C9-C10-O11-H26 -177° | 0.0
2: C1-C2-N4-C5 174°; C2-N4-C5-C6 -89°; C7-C8-C9-C10 63°; C8-C9-C10-O11 180°; C9-C10-O11-H26 179° | 1.7
3: C1-C2-N4-C5 174°; C2-N4-C5-C6 -93°; C7-C8-C9-C10 -175°; C8-C9-C10-O11 62°; C9-C10-O11-H26 -71° | 4.3
4: C1-C2-N4-C5 177°; C2-N4-C5-C6 -95°; C7-C8-C9-C10 -63°; C8-C9-C10-O11 -174°; C9-C10-O11-H26 -64° | 4.5
5: C1-C2-N4-C5 -175°; C2-N4-C5-C6 -145°; C7-C8-C9-C10 -174°; C8-C9-C10-O11 172°; C9-C10-O11-H26 174° | 4.7